# Isomers, calculated (gas phase, 298.15 K)

## C11H14O (±0.01 eV)

{"isomer": "C=CC/C=C/C=C\\C=C/[C@@H]1CO1", "relative_enthalpy_ev": 0.083}
{"isomer": "C=CC/C=C/C=C/C=C\\[C@@H]1CO1", "relative_enthalpy_ev": 0.012}
{"isomer": "C=CC/C=C/C=C\\C=C\\[C@@H]1CO1", "relative_enthalpy_ev": 0.009}
{"isomer": "C=CC\\C=C/C=C/C=C/[C@@H]1CO1", "relative_enthalpy_ev": 0.000}

## C15H24N2 (±0.03 eV)

{"isomer": "CC(C)(C)N1CCN(Cc2ccccc2)CC1", "relative_enthalpy_ev": 0.470}
{"isomer": "CC(C)(C)c1cc(C2CC2)nc(C(C)(C)C)n1", "relative_enthalpy_ev": 0.000}

## C6H9NO3S (±0.009 eV)

{"isomer": "CS[C@@H]1C[C@H](C(N)=O)C(=O)O1", "relative_enthalpy_ev": 0.045}
{"isomer": "CS[C@@H]1C[C@@H](C(N)=O)C(=O)O1", "relative_enthalpy_ev": 0.000}

## C7H13NO (±0.018 eV)

{"isomer": "NCCO/C=C/C1CC1", "relative_enthalpy_ev": 2.430}
{"isomer": "C1CN(C2CC2)CCO1", "relative_enthalpy_ev": 2.077}
{"isomer": "C=CN1CCO[C@@H](C)C1", "relative_enthalpy_ev": 1.487}
{"isomer": "C=CCCCNC(C)=O", "relative_enthalpy_ev": 0.552}
{"isomer": "C=CCCCCC(N)=O", "relative_enthalpy_ev": 0.415}
{"isomer": "CC(=O)N1CC[C@@H](C)C1", "relative_enthalpy_ev": 0.000}

## C6H10N4O2 (±0.02 eV)

{"isomer": "[N-]=[N+]=NC(=O)[C@@H]1C[C@H](CN)CO1", "relative_enthalpy_ev": 2.233}
{"isomer": "CC(C)(CC(=O)O)c1nn[nH]n1", "relative_enthalpy_ev": 0.649}
{"isomer": "CC(=O)N[C@@H](CO)c1nnc[nH]1", "relative_enthalpy_ev": 0.000}

## C7H13NOS (±0.009 eV)

{"isomer": "CN(C)CC(=O)/C=C\\CS", "relative_enthalpy_ev": 0.031}
{"isomer": "CN(C)CC(=O)/C=C/CS", "relative_enthalpy_ev": 0.000}

## C17H29N3O (±0.04 eV)

{"isomer": "C#C[C@@H]1C[C@@H](NC)CN1[C@@H](CNO)[C@]12CCC[C@H]1CCC2", "relative_enthalpy_ev": 4.448}
{"isomer": "C#C[C@@]1(C(C)C)CCC[C@H](/N=C/[C@@H]2CCOC2)[C@@H](NN)C1", "relative_enthalpy_ev": 4.059}
{"isomer": "C=C(CCC[C@@H]1CC[C@@H](C(C)(C)C)N1)c1cc(CN)no1", "relative_enthalpy_ev": 2.129}
{"isomer": "C(=C\\[C@@]12CCCN[C@H]1OCCC2)/N1CC[C@@H]2NCC[C@H]2C1", "relative_enthalpy_ev": 1.559}
{"isomer": "C(=N\\[C@@]12OCCC[C@@H]1CN[C@@H]1CCC[C@H]12)/[C@H]1CCCNC1", "relative_enthalpy_ev": 1.413}
{"isomer": "N#C[C@H]1CC[C@@H]([C@@H](CO)N[C@@]23CCCC[C@@H]2CNC3)CC1", "relative_enthalpy_ev": 0.816}
{"isomer": "CNc1ccc(C)c(CC[C@@H]2CCC[C@H](CN)[C@@H]2O)c1N", "relative_enthalpy_ev": 0.000}

## C11H14N2 (±0.01 eV)

{"isomer": "C=CC/C(=N/C)c1ccc(N)cc1", "relative_enthalpy_ev": 0.072}
{"isomer": "C=CC/C(=N\\C)c1ccc(N)cc1", "relative_enthalpy_ev": 0.000}